Conformers (calculated, isolated molecules, atoms numbered as in the SMILES, hydrogens last, machine-learned potential, ±0.4 kJ/mol)

CC(=O)N[C@H]1C[C@H](O)C[C@@](Cl)(OC(F)(F)F)C1

| conformer | shape | energy above the lowest (kJ/mol) |
| --- | --- | --- |
| 1 | C1-C2-N4-C5 178°; C2-N4-C5-C6 81°; C6-C7-O8-H26 167°; C9-C10-O12-C13 -47°; C10-O12-C13-F14 -44°; N4 on C5 axial; O8 on C7 equatorial; Cl11 on C10 equatorial; O12 on C10 axial; hydrogen bond N4-H···O12 2.21 Å | 0.00 |
| 2 | C1-C2-N4-C5 -180°; C2-N4-C5-C6 161°; C6-C7-O8-H26 -82°; C9-C10-O12-C13 -41°; C10-O12-C13-F14 -45°; N4 on C5 equatorial; O8 on C7 axial; Cl11 on C10 axial; O12 on C10 equatorial | 3.30 |
| 3 | C1-C2-N4-C5 -180°; C2-N4-C5-C6 -63°; C6-C7-O8-H26 -85°; C9-C10-O12-C13 -40°; C10-O12-C13-F14 -166°; N4 on C5 equatorial; O8 on C7 axial; Cl11 on C10 axial; O12 on C10 equatorial | 3.60 |
| 4 | C1-C2-N4-C5 177°; C2-N4-C5-C6 161°; C6-C7-O8-H26 -83°; C9-C10-O12-C13 -74°; C10-O12-C13-F14 38°; N4 on C5 equatorial; O8 on C7 axial; Cl11 on C10 axial; O12 on C10 equatorial | 6.94 |
| 5 | C1-C2-N4-C5 -179°; C2-N4-C5-C6 -62°; C6-C7-O8-H26 66°; C9-C10-O12-C13 162°; C10-O12-C13-F14 46°; N4 on C5 equatorial; O8 on C7 axial; Cl11 on C10 axial; O12 on C10 equatorial | 11.53 |

CC(=O)N[C@H]1C[C@@H](O)C[C@](Cl)(OC(F)(F)F)C1

| conformer | shape | energy above the lowest (kJ/mol) |
| --- | --- | --- |
| 1 | C1-C2-N4-C5 180°; C2-N4-C5-C6 160°; C6-C7-O8-H26 -170°; C9-C10-O12-C13 47°; C10-O12-C13-F14 163°; N4 on C5 equatorial; O8 on C7 equatorial; Cl11 on C10 equatorial; O12 on C10 axial | 0.00 |
| 2 | C1-C2-N4-C5 -179°; C2-N4-C5-C6 80°; C6-C7-O8-H26 -64°; C9-C10-O12-C13 -169°; C10-O12-C13-F14 78°; N4 on C5 equatorial; O8 on C7 equatorial; Cl11 on C10 equatorial; O12 on C10 axial | 0.53 |
| 3 | C1-C2-N4-C5 178°; C2-N4-C5-C6 -61°; C6-C7-O8-H26 54°; C9-C10-O12-C13 47°; C10-O12-C13-F14 -80°; N4 on C5 equatorial; O8 on C7 equatorial; Cl11 on C10 equatorial; O12 on C10 axial | 2.71 |
| 4 | C1-C2-N4-C5 178°; C2-N4-C5-C6 160°; C6-C7-O8-H26 63°; C9-C10-O12-C13 47°; C10-O12-C13-F14 164°; N4 on C5 equatorial; O8 on C7 equatorial; Cl11 on C10 equatorial; O12 on C10 axial | 4.17 |
| 5 | C1-C2-N4-C5 -175°; C2-N4-C5-C6 79°; C6-C7-O8-H26 55°; C9-C10-O12-C13 46°; C10-O12-C13-F14 -79°; N4 on C5 equatorial; O8 on C7 equatorial; Cl11 on C10 equatorial; O12 on C10 axial | 4.66 |

CC(=O)N[C@H]1C[C@@H](O)C[C@@](Cl)(OC(F)(F)F)C1

| conformer | shape | energy above the lowest (kJ/mol) |
| --- | --- | --- |
| 1 | C1-C2-N4-C5 176°; C2-N4-C5-C6 161°; C6-C7-O8-H26 -172°; C9-C10-O12-C13 163°; C10-O12-C13-F14 166°; N4 on C5 equatorial; O8 on C7 equatorial; Cl11 on C10 axial; O12 on C10 equatorial | 0.00 |
| 2 | C1-C2-N4-C5 178°; C2-N4-C5-C6 158°; C6-C7-O8-H26 -171°; C9-C10-O12-C13 -40°; C10-O12-C13-F14 76°; N4 on C5 equatorial; O8 on C7 equatorial; Cl11 on C10 axial; O12 on C10 equatorial | 0.12 |
| 3 | C1-C2-N4-C5 -174°; C2-N4-C5-C6 78°; C6-C7-O8-H26 -65°; C9-C10-O12-C13 -40°; C10-O12-C13-F14 -46°; N4 on C5 equatorial; O8 on C7 equatorial; Cl11 on C10 axial; O12 on C10 equatorial | 0.20 |
| 4 | C1-C2-N4-C5 -175°; C2-N4-C5-C6 78°; C6-C7-O8-H26 -66°; C9-C10-O12-C13 163°; C10-O12-C13-F14 46°; N4 on C5 equatorial; O8 on C7 equatorial; Cl11 on C10 axial; O12 on C10 equatorial | 0.25 |
| 5 | C1-C2-N4-C5 -178°; C2-N4-C5-C6 81°; C6-C7-O8-H26 -66°; C9-C10-O12-C13 163°; C10-O12-C13-F14 46°; N4 on C5 equatorial; O8 on C7 equatorial; Cl11 on C10 axial; O12 on C10 equatorial | 0.30 |

CC(C)C[C@H](F)N=O

| conformer | shape | energy above the lowest (kJ/mol) |
| --- | --- | --- |
| 1 | C1-C2-C4-C5 -173°; C2-C4-C5-F6 -76°; C4-C5-N7-O8 117° | 0.00 |
| 2 | C1-C2-C4-C5 61°; C2-C4-C5-F6 -176°; C4-C5-N7-O8 117° | 0.62 |
| 3 | C1-C2-C4-C5 175°; C2-C4-C5-F6 70°; C4-C5-N7-O8 121° | 0.90 |
| 4 | C1-C2-C4-C5 171°; C2-C4-C5-F6 -154°; C4-C5-N7-O8 118° | 4.68 |
| 5 | C1-C2-C4-C5 56°; C2-C4-C5-F6 -165°; C4-C5-N7-O8 114° | 7.75 |

COCCC(=O)CS(C)(=O)=O

| conformer | shape | energy above the lowest (kJ/mol) |
| --- | --- | --- |
| 1 | C1-O2-C3-C4 170°; O2-C3-C4-C5 -74°; C3-C4-C5-O6 -123°; C4-C5-C7-S8 -109°; C5-C7-S8-C9 -72° | 0.00 |
| 2 | C1-O2-C3-C4 180°; O2-C3-C4-C5 -60°; C3-C4-C5-O6 -87°; C4-C5-C7-S8 90°; C5-C7-S8-C9 68° | 1.23 |
| 3 | C1-O2-C3-C4 -179°; O2-C3-C4-C5 -57°; C3-C4-C5-O6 156°; C4-C5-C7-S8 -82°; C5-C7-S8-C9 -68° | 1.77 |
| 4 | C1-O2-C3-C4 -84°; O2-C3-C4-C5 -66°; C3-C4-C5-O6 -40°; C4-C5-C7-S8 -75°; C5-C7-S8-C9 -51° | 3.41 |
| 5 | C1-O2-C3-C4 -180°; O2-C3-C4-C5 -177°; C3-C4-C5-O6 2°; C4-C5-C7-S8 95°; C5-C7-S8-C9 70° | 3.79 |

C#Cc1ccnc2cc([C@H](O)c3ccccc3C(F)(F)F)ncc12

| conformer | shape | energy above the lowest (kJ/mol) |
| --- | --- | --- |
| 1 | C8-C9-C10-O11 -177°; C9-C10-O11-H30 0°; C9-C10-C12-C13 67°; C16-C17-C18-F19 -1°; hydrogen bond O11-H···N22 1.92 Å | 0.00 |
| 2 | C8-C9-C10-O11 7°; C9-C10-O11-H30 173°; C9-C10-C12-C13 40°; C16-C17-C18-F19 6° | 4.64 |
| 3 | C8-C9-C10-O11 164°; C9-C10-O11-H30 15°; C9-C10-C12-C13 -104°; C16-C17-C18-F19 23°; hydrogen bond O11-H···N22 1.97 Å | 7.57 |